Conformers (computed, gas phase, atoms numbered as in the SMILES, hydrogens last, machine-learned potential, ±0.1 kcal/mol)

CCCNc1cccc([N+](=O)[O-])c1:

| conformer | shape | ΔE (kcal/mol) |
| --- | --- | --- |
| 1 | C1-C2-C3-N4 -180°; C2-C3-N4-C5 175°; C3-N4-C5-C6 -166°; C8-C9-N10-O11 -1° | 0.00 |
| 2 | C1-C2-C3-N4 61°; C2-C3-N4-C5 66°; C3-N4-C5-C6 -163°; C8-C9-N10-O11 -3° | 0.18 |
| 3 | C1-C2-C3-N4 -180°; C2-C3-N4-C5 174°; C3-N4-C5-C6 17°; C8-C9-N10-O11 2° | 0.23 |
| 4 | C1-C2-C3-N4 -178°; C2-C3-N4-C5 67°; C3-N4-C5-C6 -163°; C8-C9-N10-O11 178° | 0.23 |
| 5 | C1-C2-C3-N4 65°; C2-C3-N4-C5 177°; C3-N4-C5-C6 -164°; C8-C9-N10-O11 -2° | 0.31 |

CCNc1cccc(Br)c1:

| conformer | shape | ΔE (kcal/mol) |
| --- | --- | --- |
| 1 | C1-C2-N3-C4 -173°; C2-N3-C4-C5 165° | 0.00 |
| 2 | C1-C2-N3-C4 -174°; C2-N3-C4-C5 -18° | 0.13 |
| 3 | C1-C2-N3-C4 66°; C2-N3-C4-C5 -161° | 0.47 |
| 4 | C1-C2-N3-C4 66°; C2-N3-C4-C5 22° | 0.62 |
| 5 | C1-C2-N3-C4 89°; C2-N3-C4-C5 -16° | 1.04 |

CCNc1cccc(C#N)c1:

| conformer | shape | ΔE (kcal/mol) |
| --- | --- | --- |
| 1 | C1-C2-N3-C4 -174°; C2-N3-C4-C5 166° | 0.00 |
| 2 | C1-C2-N3-C4 175°; C2-N3-C4-C5 18° | 0.19 |
| 3 | C1-C2-N3-C4 67°; C2-N3-C4-C5 -162° | 0.51 |
| 4 | C1-C2-N3-C4 66°; C2-N3-C4-C5 21° | 0.68 |
| 5 | C1-C2-N3-C4 87°; C2-N3-C4-C5 -13° | 1.08 |

CCNc1cccc(C(=O)O)c1:

| conformer | shape | ΔE (kcal/mol) |
| --- | --- | --- |
| 1 | C1-C2-N3-C4 -174°; C2-N3-C4-C5 165°; C7-C8-C9-O10 -180°; C8-C9-O11-H22 -180° | 0.00 |
| 2 | C1-C2-N3-C4 174°; C2-N3-C4-C5 19°; C7-C8-C9-O10 -179°; C8-C9-O11-H22 180° | 0.17 |
| 3 | C1-C2-N3-C4 -173°; C2-N3-C4-C5 165°; C7-C8-C9-O10 0°; C8-C9-O11-H22 -180° | 0.28 |
| 4 | C1-C2-N3-C4 66°; C2-N3-C4-C5 -161°; C7-C8-C9-O10 178°; C8-C9-O11-H22 180° | 0.44 |
| 5 | C1-C2-N3-C4 66°; C2-N3-C4-C5 23°; C7-C8-C9-O10 -178°; C8-C9-O11-H22 -180° | 0.66 |

CCNc1cccc(C(C)(C)C)c1:

| conformer | shape | ΔE (kcal/mol) |
| --- | --- | --- |
| 1 | C1-C2-N3-C4 -174°; C2-N3-C4-C5 -18°; C7-C8-C9-C10 59° | 0.00 |
| 2 | C1-C2-N3-C4 173°; C2-N3-C4-C5 -163°; C7-C8-C9-C10 1° | 0.01 |
| 3 | C1-C2-N3-C4 173°; C2-N3-C4-C5 19°; C7-C8-C9-C10 123° | 0.19 |
| 4 | C1-C2-N3-C4 65°; C2-N3-C4-C5 24°; C7-C8-C9-C10 61° | 0.52 |
| 5 | C1-C2-N3-C4 64°; C2-N3-C4-C5 -158°; C7-C8-C9-C10 179° | 0.57 |

CCNc1cccc(C2CC2)c1:

| conformer | shape | ΔE (kcal/mol) |
| --- | --- | --- |
| 1 | C1-C2-N3-C4 173°; C2-N3-C4-C5 -163°; C7-C8-C9-C10 -143° | 0.00 |
| 2 | C1-C2-N3-C4 -66°; C2-N3-C4-C5 -23°; C7-C8-C9-C10 -36° | 0.52 |
| 3 | C1-C2-N3-C4 89°; C2-N3-C4-C5 -15°; C7-C8-C9-C10 -34° | 0.95 |
| 4 | C1-C2-N3-C4 173°; C2-N3-C4-C5 -163°; C7-C8-C9-C10 54° | 1.01 |
| 5 | C1-C2-N3-C4 172°; C2-N3-C4-C5 19°; C7-C8-C9-C10 56° | 1.01 |